Calculated conformers of CC(=O)Cc1cccc(CCCl)c1 (isolated molecules, atoms numbered as in the SMILES, hydrogens last, from a machine-learned potential, ±0.1 kcal/mol)

| conformer | shape | ΔE (kcal/mol) |
| --- | --- | --- |
| 1 | C1-C2-C4-C5 -67°; C2-C4-C5-C6 -77°; C8-C9-C10-C11 81°; C9-C10-C11-Cl12 65° | 0.00 |
| 2 | C1-C2-C4-C5 78°; C2-C4-C5-C6 -113°; C8-C9-C10-C11 91°; C9-C10-C11-Cl12 -179° | 0.08 |
| 3 | C1-C2-C4-C5 75°; C2-C4-C5-C6 68°; C8-C9-C10-C11 -94°; C9-C10-C11-Cl12 -179° | 0.25 |
| 4 | C1-C2-C4-C5 75°; C2-C4-C5-C6 -116°; C8-C9-C10-C11 104°; C9-C10-C11-Cl12 -65° | 0.26 |
| 5 | C1-C2-C4-C5 65°; C2-C4-C5-C6 -112°; C8-C9-C10-C11 -92°; C9-C10-C11-Cl12 179° | 0.28 |